Computed geometry (isolated molecules, Å, at the energy minimum)

**N#C[C@@]1(C(N)=O)C[C@](NO)(SC2CCCC2)CCC[C@H]1C(=O)CO, C16H25N3O4S**

Rotational constants (GHz): 0.437, 0.122, 0.113

49
C16H25N3O4S
N -3.652 0.422 1.203
C -2.569 0.813 1.314
C -1.189 1.272 1.493
C -0.984 1.835 2.919
N -1.855 1.438 3.865
O -0.015 2.536 3.137
C -0.183 0.093 1.426
C -0.148 -0.785 0.168
N -1.248 -1.753 0.073
O -1.482 -2.370 1.343
S 1.404 -1.746 0.403
C 1.448 -2.797 -1.072
C 2.148 -4.125 -0.722
C 2.844 -4.531 -2.018
C 3.387 -3.199 -2.527
C 2.229 -2.224 -2.285
C -0.095 -0.028 -1.164
C -1.334 0.795 -1.525
C -1.407 2.203 -0.925
C -0.814 2.380 0.483
C -1.267 3.740 0.971
O -2.354 3.904 1.483
C -0.335 4.905 0.769
O -0.949 6.117 1.094
H -1.739 1.822 4.785
H -2.724 0.996 3.626
H 0.799 0.546 1.570
H -0.368 -0.568 2.272
H -2.121 -1.260 -0.080
H -0.946 -3.166 1.293
H 0.406 -2.982 -1.332
H 2.902 -3.954 0.050
H 1.447 -4.864 -0.340
H 2.115 -4.932 -2.726
H 3.615 -5.285 -1.867
H 4.250 -2.910 -1.924
H 3.704 -3.226 -3.568
H 2.569 -1.207 -2.102
H 1.573 -2.201 -3.157
H 0.054 -0.773 -1.944
H 0.797 0.602 -1.161
H -2.242 0.248 -1.271
H -1.365 0.901 -2.610
H -0.881 2.900 -1.580
H -2.451 2.519 -0.903
H 0.275 2.385 0.425
H 0.004 4.918 -0.271
H 0.539 4.711 1.401
H -1.792 5.882 1.503

**O=C(O)CNC(=O)NC[N+](=O)[O-], C4H7N3O5**

Rotational constants (GHz): 2.903, 0.346, 0.341

19
C4H7N3O5
O 1.159 2.638 1.985
C -0.038 2.547 1.896
O -0.895 3.340 2.551
C -0.759 1.547 1.037
N 0.212 0.667 0.446
C -0.175 -0.168 -0.550
O -1.329 -0.289 -0.913
N 0.869 -0.874 -1.148
C 0.500 -1.942 -1.988
N 0.031 -3.175 -1.216
O -0.468 -4.056 -1.890
O 0.216 -3.204 -0.013
H -0.364 3.957 3.071
H -1.477 1.002 1.649
H -1.335 2.084 0.281
H 1.177 0.921 0.573
H 1.681 -1.027 -0.574
H 1.336 -2.297 -2.583
H -0.340 -1.674 -2.615

**CP(C)[C@@H]1N[C@@H]1[Si](C)(C)C, C7H18NPSi**

Rotational constants (GHz): 1.588, 0.597, 0.542

28
C7H18NPSi
C 2.238 2.534 -1.110
P 0.862 1.319 -1.062
C -0.527 2.430 -1.520
C 0.601 1.270 0.737
N 1.417 0.363 1.557
C -0.036 0.086 1.392
Si -0.654 -1.474 0.545
C -1.405 -2.526 1.895
C 0.763 -2.404 -0.239
C -1.961 -1.085 -0.733
H 2.445 2.810 -2.144
H 3.137 2.079 -0.694
H 2.002 3.434 -0.541
H -0.423 2.729 -2.562
H -0.545 3.326 -0.897
H -1.473 1.902 -1.410
H 0.443 2.233 1.216
H 1.932 -0.258 0.936
H -0.574 0.335 2.303
H -1.768 -3.474 1.495
H -0.670 -2.748 2.670
H -2.247 -2.020 2.370
H 1.225 -1.835 -1.045
H 0.395 -3.344 -0.656
H 1.530 -2.653 0.497
H -2.748 -0.452 -0.317
H -1.530 -0.573 -1.593
H -2.429 -2.004 -1.090